Enthalpies of isomers (calculated, isolated molecules, 298.15 K, ±1.6 kJ/mol)

C5H8FNO4

| isomer | enthalpy above the lowest of these (kJ/mol) |
| --- | --- |
| CC(=O)O[C@H](CCF)[N+](=O)[O-] | 294 |
| CC(=O)O[C@H](N)C(=O)OCF | 25 |
| CC(=O)N[C@H](O)C(=O)OCF | 12 |
| CC(=O)NCOC(=O)OCF | 0 |

C14H20O2Si

| isomer | enthalpy above the lowest of these (kJ/mol) |
| --- | --- |
| Cc1ccc([C@H](O)/C=C\C(=O)[Si](C)(C)C)cc1 | 3 |
| Cc1ccc([C@H](O)/C=C/C(=O)[Si](C)(C)C)cc1 | 0 |